# Bonds broken and formed (calculated, gas phase, 298.15 K, bond dissociation enthalpies in kJ/mol, ±2 kJ/mol)

C=CCOC(=O)C(O)SC + N (ammonia) -> C=CCOC(=O)C(N)O + CS (methanethiol); broken C-S in C=CCOC(=O)C(O)SC 245.3, N-H in N (ammonia) 448.6; formed C-N in C=CCOC(=O)C(N)O 316.1, S-H in CS (methanethiol) 360.3; ΔH 693.9 - 676.4 = 17.5 kJ/mol

CC(=O)C(O)C(=O)OCC(N)=O + OO (hydrogen peroxide) -> NC(=O)COC(=O)C(O)C(=O)O + CO (methanol); broken C-C in CC(=O)C(O)C(=O)OCC(N)=O 369.3, O-O in OO (hydrogen peroxide) 209.5; formed C-O in NC(=O)COC(=O)C(O)C(=O)O 467.1, C-O in CO (methanol) 384.1; ΔH 578.8 - 851.2 = -272.4 kJ/mol

CC(=O)C(O)C(=O)OCC=O + Cl (hydrogen chloride) -> O=CCl + COC(=O)C(O)C(C)=O; broken C-C in CC(=O)C(O)C(=O)OCC=O 345.8, Cl-H in Cl (hydrogen chloride) 431.1; formed C-Cl in O=CCl 347.1, C-H in COC(=O)C(O)C(C)=O 417.6; ΔH 776.9 - 764.7 = 12.2 kJ/mol

CC(=O)C(O)C(=O)OCN(C)C + C (methane) -> CC(=O)C(O)C(C)=O + CN(C)CO; broken C-O in CC(=O)C(O)C(=O)OCN(C)C 416.5, C-H in C (methane) 438.0; formed C-C in CC(=O)C(O)C(C)=O 364.0, O-H in CN(C)CO 438.5; ΔH 854.5 - 802.5 = 52.0 kJ/mol